Electron affinities of radicals (calculated, gas phase, 298.15 K, from a machine-learned potential, ±0.02 eV)

radical: anion; electron affinity (eV)
- COc1ccc(C2=CC2[CH]C#N)cc1: COc1ccc(C2=CC2[CH-]C#N)cc1; 1.453
- [CH2]S(=O)(=O)C1=CC1: [CH2-]S(=O)(=O)C1=CC1; 2.555
- [CH2]S(=O)(=O)C1=CC1N: [CH2-]S(=O)(=O)C1=CC1N; 2.621
- [CH2]S(=O)(=O)C1=CC1C1CC1: [CH2-]S(=O)(=O)C1=CC1C1CC1; 2.651